Conformers (computed, isolated molecules, atoms numbered as in the SMILES, hydrogens last, ±0.4 kJ/mol):

**COC(=O)c1nnn[nH]1**

{"conformer": "1", "shape": "C1-O2-C3-O4 0°; O2-C3-C5-N6 0°", "energy_above_the_lowest_kj_per_mol": 0.0}
{"conformer": "2", "shape": "C1-O2-C3-O4 0°; O2-C3-C5-N6 180°", "energy_above_the_lowest_kj_per_mol": 7.4}
{"conformer": "3", "shape": "C1-O2-C3-O4 180°; O2-C3-C5-N6 0°", "energy_above_the_lowest_kj_per_mol": 22.6}

**CC(=O)NC/C=C/CCl**

{"conformer": "1", "shape": "C1-C2-N4-C5 175°; C2-N4-C5-C6 -88°; N4-C5-C6-C7 -121°; C6-C7-C8-Cl9 -118°", "energy_above_the_lowest_kj_per_mol": 0.0}
{"conformer": "2", "shape": "C1-C2-N4-C5 177°; C2-N4-C5-C6 -91°; N4-C5-C6-C7 -122°; C6-C7-C8-Cl9 -118°", "energy_above_the_lowest_kj_per_mol": 0.1}
{"conformer": "3", "shape": "C1-C2-N4-C5 -178°; C2-N4-C5-C6 99°; N4-C5-C6-C7 -6°; C6-C7-C8-Cl9 -118°", "energy_above_the_lowest_kj_per_mol": 0.9}
{"conformer": "4", "shape": "C1-C2-N4-C5 -177°; C2-N4-C5-C6 88°; N4-C5-C6-C7 120°; C6-C7-C8-Cl9 -118°", "energy_above_the_lowest_kj_per_mol": 1.7}
{"conformer": "5", "shape": "C1-C2-N4-C5 -178°; C2-N4-C5-C6 -118°; N4-C5-C6-C7 -120°; C6-C7-C8-Cl9 117°", "energy_above_the_lowest_kj_per_mol": 2.4}

**CC(=O)NC/C=C\CCl**

{"conformer": "1", "shape": "C1-C2-N4-C5 173°; C2-N4-C5-C6 -81°; N4-C5-C6-C7 108°; C6-C7-C8-Cl9 108°", "energy_above_the_lowest_kj_per_mol": 0.0}
{"conformer": "2", "shape": "C1-C2-N4-C5 -173°; C2-N4-C5-C6 89°; N4-C5-C6-C7 98°; C6-C7-C8-Cl9 -77°", "energy_above_the_lowest_kj_per_mol": 2.4}
{"conformer": "3", "shape": "C1-C2-N4-C5 177°; C2-N4-C5-C6 -166°; N4-C5-C6-C7 59°; C6-C7-C8-Cl9 -104°", "energy_above_the_lowest_kj_per_mol": 4.0}
{"conformer": "4", "shape": "C1-C2-N4-C5 178°; C2-N4-C5-C6 154°; N4-C5-C6-C7 77°; C6-C7-C8-Cl9 -96°", "energy_above_the_lowest_kj_per_mol": 4.1}
{"conformer": "5", "shape": "C1-C2-N4-C5 175°; C2-N4-C5-C6 165°; N4-C5-C6-C7 71°; C6-C7-C8-Cl9 -100°", "energy_above_the_lowest_kj_per_mol": 4.2}